Computed positions (Å) and forces (kcal/mol/Å, ±0.2), distorted molecules. Atoms in the order of the SMILES, hydrogens last

# NC(=O)[C@H]1CC[C@H](C(F)(F)F)C1=O

Energy above the relaxed shape: 94.2 kcal/mol

atom x y z Fx Fy Fz
N1 0.129 1.009 2.935 -11.4 127.5 8.9
C2 -0.264 1.564 1.758 -31.9 -55.2 8.6
O3 -0.467 2.717 1.554 7.4 57.4 5.9
C4 -0.658 0.580 0.663 -7.5 -9.8 48.1
C5 -0.832 1.318 -0.645 128.5 -80.0 -51.6
C6 -0.478 -0.015 -1.771 -0.3 86.6 135.8
C7 0.557 -0.606 -0.840 146.8 -38.6 -221.6
C8 0.814 -2.014 -1.537 6.8 -77.6 201.1
F9 1.813 -2.783 -0.885 39.8 47.9 -24.9
F10 0.882 -2.294 -2.738 8.6 24.3 -95.9
F11 -0.153 -2.808 -1.003 -70.3 7.9 -13.3
C12 0.470 -0.502 0.557 -81.5 38.3 -16.8
O13 1.048 -1.119 1.366 28.2 -24.6 53.9
H14 0.386 1.720 3.652 -5.8 -31.1 -17.6
H15 0.322 0.094 3.013 23.2 -82.3 8.9
H16 -1.639 -0.007 0.959 42.7 26.5 -10.8
H17 0.002 2.037 -0.948 -32.7 -15.1 24.6
H18 -1.754 1.631 -0.804 -90.8 42.2 -15.6
H19 -0.199 0.391 -2.681 12.7 4.8 -38.2
H20 -1.322 -0.585 -1.669 -50.3 -35.0 -17.3
H21 1.671 -0.112 -1.185 -61.8 -14.2 28.0

# O=S(=O)(O)OC[C@H](O)CF

Energy above the relaxed shape: 178.1 kcal/mol

atom x y z Fx Fy Fz
O1 2.797 0.786 0.093 -81.8 75.4 -1.4
S2 1.709 0.935 -0.961 597.0 -66.9 -151.8
O3 2.179 1.646 -2.221 -53.7 -30.5 91.1
O4 1.814 -0.512 -1.330 -98.2 -150.9 -2.5
O5 0.475 1.209 -0.669 -440.3 110.2 148.3
C6 -0.189 0.981 0.859 132.9 97.1 -38.1
C7 -0.858 -0.185 0.811 -12.8 -187.3 39.3
O8 0.133 -1.526 0.646 173.7 430.3 -52.1
C9 -1.811 -0.434 -0.220 -29.1 -88.5 40.2
F10 -2.567 -1.633 0.115 32.5 29.9 -14.8
H11 1.200 -1.193 -0.623 52.1 63.0 -52.1
H12 0.802 0.861 1.375 -21.0 14.7 1.6
H13 -0.725 1.938 0.948 4.1 -16.8 5.7
H14 -1.258 -0.321 1.825 -5.5 -2.8 -3.4
H15 -0.207 -2.226 0.755 -194.7 -344.3 60.6
H16 -1.333 -0.515 -1.116 19.1 -11.5 -60.3
H17 -2.502 0.268 -0.163 -74.3 79.0 -10.4

# CC/C=C/[C@H]1C[C@@H]1C(=O)O

Energy above the relaxed shape: 237.9 kcal/mol

atom x y z Fx Fy Fz
C1 -3.200 -0.852 -1.438 241.7 88.4 155.5
C2 -2.059 -0.135 -2.083 6.0 170.2 27.0
C3 -0.953 0.624 -0.949 -737.9 155.9 8.5
C4 0.085 0.341 -1.020 699.3 -173.2 38.6
C5 1.192 0.746 0.255 -73.2 -15.5 -297.3
C6 0.740 1.069 1.405 -143.9 122.6 304.2
C7 1.339 -0.230 1.173 133.9 -89.8 112.5
C8 2.924 -0.227 1.773 -62.1 -26.2 25.4
O9 3.707 0.643 2.056 -16.8 13.2 -29.0
O10 3.168 -1.476 2.232 20.2 -3.5 -9.6
H11 -3.721 -1.085 -2.078 -224.0 -105.8 -262.8
H12 -3.703 -0.248 -0.809 -27.1 37.7 61.0
H13 -2.657 -1.639 -1.121 11.1 -72.5 55.4
H14 -2.509 0.830 -2.607 18.5 -36.3 19.7
H15 -1.380 -0.442 -2.815 11.9 -42.6 -21.2
H16 -1.619 1.321 -0.214 49.3 -37.1 -35.3
H17 0.682 -0.427 -1.564 -23.4 19.0 -4.0
H18 1.946 1.172 -0.212 84.6 46.3 -40.2
H19 -0.499 1.046 1.815 80.6 1.3 -42.9
H20 1.275 1.845 2.221 -27.5 -49.2 -59.1
H21 0.902 -1.211 1.293 -5.5 5.8 -7.0
H22 4.094 -1.391 2.551 -15.6 -8.5 0.7

# Cc1ccc(C/C(O)=C/S)cc1

Energy above the relaxed shape: 204.5 kcal/mol

atom x y z Fx Fy Fz
C1 -0.135 -3.628 1.531 93.5 -117.1 -355.4
C2 0.055 -2.485 0.702 -142.0 86.0 -54.1
C3 1.137 -1.913 0.192 -139.2 46.9 -4.6
C4 1.057 -0.726 -0.478 176.5 56.1 -45.9
C5 0.043 -0.062 -0.925 -54.3 13.7 -3.6
C6 0.213 1.161 -1.726 -134.4 77.2 17.0
C7 0.114 2.501 -0.789 16.1 -88.7 -78.3
O8 0.087 3.606 -1.481 1.6 -1.5 -68.5
C9 0.035 2.344 0.489 14.0 125.8 28.5
S10 0.288 4.064 1.186 -78.1 -20.1 31.3
C11 -1.189 -0.602 -0.462 -55.5 92.2 -40.7
C12 -1.375 -1.646 0.299 440.4 94.7 -31.7
H13 -0.930 -4.171 1.299 -81.0 -47.7 -16.0
H14 0.778 -4.271 1.281 -25.8 6.9 14.3
H15 -0.044 -3.392 2.333 29.7 103.0 395.3
H16 1.997 -2.222 0.335 184.6 -77.8 35.4
H17 2.270 -0.086 -0.832 -80.1 -53.7 26.6
H18 -0.786 1.374 -2.398 52.9 -19.9 29.2
H19 1.004 1.176 -2.386 44.0 1.5 -23.5
H20 0.191 4.433 -1.033 1.0 5.9 28.6
H21 0.003 1.519 1.057 1.7 -60.2 41.6
H22 -1.186 4.348 1.348 64.3 -7.2 -3.9
H23 -2.078 0.055 -0.671 13.1 -20.2 -5.2
H24 -2.075 -2.089 0.451 -343.0 -195.6 83.5